**Computed vibrations (gas phase, harmonic)**

COc1cc(CO)ccc1OC(C)=O, C10H12O4

Frequencies (harmonic, cm-1): 37, 56, 60, 69, 93, 100, 141, 190, 206, 246, 281, 299, 319, 347, 382, 440, 465, 520, 551, 558, 599, 619, 680, 721, 749, 814, 837, 876, 924, 949, 960, 1003, 1028, 1064, 1069, 1080, 1141, 1183, 1187, 1207, 1225, 1235, 1250, 1294, 1313, 1340, 1382, 1408, 1424, 1456, 1481, 1487, 1491, 1506, 1515, 1516, 1553, 1648, 1658, 1828, 3027, 3029, 3067, 3091, 3100, 3143, 3163, 3184, 3187, 3209, 3215, 3833
Zero-point energy: 130.5 kcal/mol
Entropy at 298.15 K (vibrations below 60 cm^-1 counted as 60): 503.2 J/(mol K)
Rotational constants (GHz): 1.282, 0.424, 0.355

CC(=O)NC[C@H](C(=O)O)C(F)F, C6H9F2NO3

Frequencies (harmonic, cm-1): 47, 63, 78, 99, 107, 146, 189, 195, 235, 309, 348, 380, 402, 440, 477, 555, 628, 644, 673, 698, 756, 871, 890, 929, 951, 1019, 1055, 1067, 1083, 1116, 1132, 1189, 1230, 1287, 1301, 1320, 1350, 1397, 1413, 1415, 1435, 1452, 1480, 1493, 1498, 1574, 1706, 1827, 3063, 3066, 3086, 3148, 3150, 3153, 3154, 3381, 3667
Zero-point energy: 101.2 kcal/mol
Entropy at 298.15 K (vibrations below 60 cm^-1 counted as 60): 463.1 J/(mol K)
Rotational constants (GHz): 1.301, 0.659, 0.481